Bonds broken and formed, computed (gas phase, 298.15 K, bond dissociation enthalpies in kcal/mol, ±0.6 kcal/mol):

CC(=O)C1OC1C(=O)Nc1ccccc1 + ammonia, N → CC(=O)C1OC1C(N)=O + aniline, Nc1ccccc1; broken C-N in CC(=O)C1OC1C(=O)Nc1ccccc1 88.1, N-H in ammonia, N 107.2; formed C-N in CC(=O)C1OC1C(N)=O 102.8, N-H in aniline, Nc1ccccc1 90.9; ΔH 195.3 - 193.7 = 1.6 kcal/mol